## Conformers, computed (gas phase, atoms numbered as in the SMILES, hydrogens last, ±0.1 kcal/mol)

### O=C(O)c1ccccc1NS(=O)(=O)[C@H]1CCCNC1

conformer	shape	ΔE (kcal/mol)
1	O1-C2-O3-H20 1°; O1-C2-C4-C5 179°; C8-C9-N10-S11 -35°; C9-N10-S11-O12 -173°; N10-S11-C14-C15 175°; S11 on C14 equatorial; hydrogen bond N10-H···O1 1.84 Å	0.00
2	O1-C2-O3-H20 1°; O1-C2-C4-C5 -178°; C8-C9-N10-S11 -37°; C9-N10-S11-O12 175°; N10-S11-C14-C15 -58°; S11 on C14 equatorial; hydrogen bond N10-H···O1 1.84 Å	0.66
3	O1-C2-O3-H20 0°; O1-C2-C4-C5 -5°; C8-C9-N10-S11 42°; C9-N10-S11-O12 -61°; N10-S11-C14-C15 62°; S11 on C14 equatorial	3.08
4	O1-C2-O3-H20 0°; O1-C2-C4-C5 8°; C8-C9-N10-S11 -45°; C9-N10-S11-O12 -170°; N10-S11-C14-C15 168°; S11 on C14 axial	3.47
5	O1-C2-O3-H20 0°; O1-C2-C4-C5 16°; C8-C9-N10-S11 -48°; C9-N10-S11-O12 -180°; N10-S11-C14-C15 -55°; S11 on C14 equatorial	3.86

### O=C(O)c1ccccc1O[C@H]1CNCc2nc[nH]c2OC1

conformer	shape	ΔE (kcal/mol)
1	O1-C2-O3-H22 -180°; O1-C2-C4-C5 -6°; C8-C9-O10-C11 62°; C9-O10-C11-C12 88°	0.00
2	O1-C2-O3-H22 1°; O1-C2-C4-C5 -142°; C8-C9-O10-C11 58°; C9-O10-C11-C12 91°; hydrogen bond N13-H···O1 2.26 Å	2.47
3	O1-C2-O3-H22 0°; O1-C2-C4-C5 177°; C8-C9-O10-C11 -107°; C9-O10-C11-C12 80°	3.11
4	O1-C2-O3-H22 0°; O1-C2-C4-C5 -179°; C8-C9-O10-C11 -108°; C9-O10-C11-C12 78°	3.24

### O=C(O)c1ccccc1S[C@H]1CO[C@H]2CCCNCC[C@H]2C1

conformer	shape	ΔE (kcal/mol)
1	O1-C2-O3-H23 174°; O1-C2-C4-C5 16°; C8-C9-S10-C11 -94°; C9-S10-C11-C12 -69°; S10 on C11 equatorial; C15 on C14 axial; C20 on C21 equatorial	0.00
2	O1-C2-O3-H23 -179°; O1-C2-C4-C5 -4°; C8-C9-S10-C11 80°; C9-S10-C11-C12 65°; S10 on C11 equatorial; C15 on C14 axial; C20 on C21 equatorial	0.04
3	O1-C2-O3-H23 -3°; O1-C2-C4-C5 -43°; C8-C9-S10-C11 -95°; C9-S10-C11-C12 74°; S10 on C11 equatorial; C15 on C14 axial; C20 on C21 equatorial	1.34
4	O1-C2-O3-H23 -1°; O1-C2-C4-C5 144°; C8-C9-S10-C11 -103°; C9-S10-C11-C12 79°; S10 on C11 axial; C15 on C14 equatorial; C20 on C21 axial	1.51
5	O1-C2-O3-H23 -1°; O1-C2-C4-C5 137°; C8-C9-S10-C11 -82°; C9-S10-C11-C12 -66°; S10 on C11 equatorial; C15 on C14 axial; C20 on C21 equatorial	2.11

### O=C(O)c1ccccc1S[C@H]1CO[C@H]2CCCNCC[C@@H]2C1

conformer	shape	ΔE (kcal/mol)
1	O1-C2-O3-H23 0°; O1-C2-C4-C5 137°; C8-C9-S10-C11 -98°; C9-S10-C11-C12 49°; S10 on C11 axial; C15 on C14 equatorial; C20 on C21 equatorial	0.00
2	O1-C2-O3-H23 -1°; O1-C2-C4-C5 144°; C8-C9-S10-C11 -103°; C9-S10-C11-C12 83°; S10 on C11 axial; C15 on C14 equatorial; C20 on C21 equatorial	0.47
3	O1-C2-O3-H23 0°; O1-C2-C4-C5 144°; C8-C9-S10-C11 74°; C9-S10-C11-C12 44°; S10 on C11 axial; C15 on C14 equatorial; C20 on C21 equatorial	0.86
4	O1-C2-O3-H23 1°; O1-C2-C4-C5 143°; C8-C9-S10-C11 73°; C9-S10-C11-C12 46°; S10 on C11 axial; C15 on C14 equatorial; C20 on C21 equatorial	0.87
5	O1-C2-O3-H23 2°; O1-C2-C4-C5 34°; C8-C9-S10-C11 81°; C9-S10-C11-C12 -57°; S10 on C11 axial; C15 on C14 equatorial; C20 on C21 equatorial	1.90